# Computed reaction thermochemistry (isolated molecules, 298.15 K, ±0.8 kcal/mol)

reaction                                                                                                 reaction enthalpy (kcal/mol)
COC(=O)c1cccnc1OC(C)=O + water, O ⇌ acetic acid, CC(=O)O + COC(=O)c1cccnc1O                              -9.8
COC(=O)c1cccnc1OC(C)=O + chlorine, ClCl ⇌ CC(=O)Oc1ncccc1C(=O)OCCl + hydrogen chloride, Cl               -26.6
COC(=O)c1cccnc1OC(C)=O + methane, C ⇌ ethane, CC + COC(=O)c1cccnc1OC=O                                   11.4
COC(=O)c1cccnc1OC(C)=O + nitric acid, O[N+](=O)[O-] ⇌ COC(=O)c1c([N+](=O)[O-])ccnc1OC(C)=O + water, O    -22.2
COC(=O)c1cccnc1S + chlorine, ClCl ⇌ COC(=O)c1ccc(Cl)nc1S + hydrogen chloride, Cl                         -30.6
COC(=O)c1cccnc1S + chlorine, ClCl ⇌ O=C(OCCl)c1cccnc1S + hydrogen chloride, Cl                           -26.3
COC(=O)c1cccnc1S + nitric acid, O[N+](=O)[O-] ⇌ COC(=O)c1cc([N+](=O)[O-])cnc1S + water, O                -27.9
COC(=O)c1cccnc1S + methane, C ⇌ methyl formate, COC=O + Cc1cccnc1S                                       6.7
COC(=O)c1cccnc1SC + hydrogen peroxide, OO ⇌ COC(=O)c1cccnc1S(C)=O + water, O                             -44.9
COC(=O)c1cccnc1SC + water, O ⇌ methanol, CO + CSc1ncccc1C(=O)O                                           5.0
COC(=O)c1cccnc1SC + methane, C ⇌ methyl formate, COC=O + CSc1ncccc1C                                     5.9
COC(=O)c1cccnc1SC + chlorine, ClCl ⇌ COC(=O)c1ccc(Cl)nc1SC + hydrogen chloride, Cl                       -30.5
COC(=O)c1ncccc1C(C)(C)C + chlorine, ClCl ⇌ COC(=O)c1nc(Cl)ccc1C(C)(C)C + hydrogen chloride, Cl           -30.5
COC(=O)c1ncccc1C(C)(C)C + nitric acid, O[N+](=O)[O-] ⇌ COC(=O)c1nc([N+](=O)[O-])ccc1C(C)(C)C + water, O  -28.6
COC(=O)c1ncccc1C(C)(C)C + methane, C ⇌ methyl formate, COC=O + Cc1ncccc1C(C)(C)C                         5.6
COC(=O)c1ncccc1C(C)(C)C + water, O ⇌ CC(C)(C)c1cccnc1C(=O)O + methanol, CO                               2.7
COC(=O)c1ncccc1C(C)=O + methane, C ⇌ acetaldehyde, CC=O + COC(=O)c1ncccc1C                               6.2
COC(=O)c1ncccc1C(C)=O + water, O ⇌ CC(=O)c1cccnc1C(=O)O + methanol, CO                                   1.5
COC(=O)c1ncccc1C(C)=O + hydroxylamine, NO ⇌ COC(=O)c1ncccc1C(C)=NO + water, O                            -12.1
COC(=O)c1ncccc1C(C)=O + chlorine, ClCl ⇌ COC(=O)c1ncccc1C(=O)CCl + hydrogen chloride, Cl                 -26.3
COC(=O)c1ncccc1C(C)C + nitric acid, O[N+](=O)[O-] ⇌ COC(=O)c1nc([N+](=O)[O-])ccc1C(C)C + water, O        -28.7
COC(=O)c1ncccc1C(C)C + water, O ⇌ CC(C)c1cccnc1C(=O)O + methanol, CO                                     0.8
COC(=O)c1ncccc1C(C)C + chlorine, ClCl ⇌ COC(=O)c1ncccc1C(C)(C)Cl + hydrogen chloride, Cl                 -28.3
COC(=O)c1ncccc1C(C)C + chlorine, ClCl ⇌ COC(=O)c1nc(Cl)ccc1C(C)C + hydrogen chloride, Cl                 -30.6
COC(=O)c1ncccc1C(N)=O + chlorine, ClCl ⇌ COC(=O)c1nc(Cl)ccc1C(N)=O + hydrogen chloride, Cl               -30.2
COC(=O)c1ncccc1C(N)=O + water, O ⇌ methanol, CO + NC(=O)c1cccnc1C(=O)O                                   1.4
COC(=O)c1ncccc1C(N)=O + water, O ⇌ COC(=O)c1ncccc1C(=O)O + ammonia, N                                    3.1
COC(=O)c1ncccc1C(N)=O + nitric acid, O[N+](=O)[O-] ⇌ COC(=O)c1nc([N+](=O)[O-])ccc1C(N)=O + water, O      -27.1
COC(=O)c1ncccc1CO ⇌ COC(=O)c1ncccc1C=O + hydrogen, [H][H]                                                19.3
COC(=O)c1ncccc1CO + chlorine, ClCl ⇌ O=C(OCCl)c1ncccc1CO + hydrogen chloride, Cl                         -27.8
COC(=O)c1ncccc1CO + chlorine, ClCl ⇌ COC(=O)c1ncc(Cl)cc1CO + hydrogen chloride, Cl                       -28.3
COC(=O)c1ncccc1CO + nitric acid, O[N+](=O)[O-] ⇌ COC(=O)c1ncc([N+](=O)[O-])cc1CO + water, O              -27.0
COC(=O)c1ncccc1Cc1ccccc1 + water, O ⇌ methanol, CO + O=C(O)c1ncccc1Cc1ccccc1                             1.0
COC(=O)c1ncccc1Cc1ccccc1 + chlorine, ClCl ⇌ COC(=O)c1ncccc1C(Cl)c1ccccc1 + hydrogen chloride, Cl         -27.7
COC(=O)c1ncccc1Cc1ccccc1 + chlorine, ClCl ⇌ O=C(OCCl)c1ncccc1Cc1ccccc1 + hydrogen chloride, Cl           -28.2
COC(=O)c1ncccc1Cc1ccccc1 + methane, C ⇌ methyl formate, COC=O + Cc1ncccc1Cc1ccccc1                       4.5
COC(=O)c1ncccc1Cl + chlorine, ClCl ⇌ COC(=O)c1ncc(Cl)cc1Cl + hydrogen chloride, Cl                       -27.9
COC(=O)c1ncccc1Cl + water, O ⇌ methanol, CO + O=C(O)c1ncccc1Cl                                           2.2
COC(=O)c1ncccc1Cl + nitric acid, O[N+](=O)[O-] ⇌ COC(=O)c1ncc([N+](=O)[O-])cc1Cl + water, O              -26.3
COC(=O)c1ncccc1Cl + chlorine, ClCl ⇌ COC(=O)c1nccc(Cl)c1Cl + hydrogen chloride, Cl                       -27.1
COC(=O)c1ncccc1F + methane, C ⇌ methyl formate, COC=O + Cc1ncccc1F                                       0.5
COC(=O)c1ncccc1F + nitric acid, O[N+](=O)[O-] ⇌ COC(=O)c1ncc([N+](=O)[O-])cc1F + water, O                -26.3
COC(=O)c1ncccc1F + water, O ⇌ methanol, CO + O=C(O)c1ncccc1F                                             1.8
COC(=O)c1ncccc1F + chlorine, ClCl ⇌ COC(=O)c1ncc(Cl)cc1F + hydrogen chloride, Cl                         -27.8
COC(=O)c1ncccc1N + chlorine, ClCl ⇌ COC(=O)c1nc(Cl)ccc1N + hydrogen chloride, Cl                         -30.4
COC(=O)c1ncccc1N + chlorine, ClCl ⇌ Nc1cccnc1C(=O)OCCl + hydrogen chloride, Cl                           -28.3
COC(=O)c1ncccc1N + methane, C ⇌ methyl formate, COC=O + Cc1ncccc1N                                       8.6
COC(=O)c1ncccc1N + water, O ⇌ methanol, CO + Nc1cccnc1C(=O)O                                             -0.2